Bonds broken and formed, calculated (gas phase, 298.15 K, bond dissociation enthalpies in kcal/mol, ±0.5 kcal/mol):

C=CC1CCN(C2CC2)C1 + hydrogen fluoride (F) -> C=CF + C1CCN(C2CC2)C1
Broken: C-C in C=CC1CCN(C2CC2)C1 98.3, F-H in hydrogen fluoride (F) 136.3
Formed: C-F in C=CF 124.1, C-H in C1CCN(C2CC2)C1 97.5
ΔH = 234.6 - 221.6 = 13.0 kcal/mol